## Computed conformers (gas phase, atoms numbered as in the SMILES, hydrogens last, machine-learned potential, ±0.1 kcal/mol)

### COC(=O)N(O/C=N\O)c1cccc(P(C)C)c1C

conformer: shape | ΔE (kcal/mol)
1: C1-O2-C3-O4 1°; O2-C3-N5-O6 26°; C3-N5-O6-C7 -110°; N5-O6-C7-N8 -177°; C7-N8-O9-H24 180° | 0.00
2: C1-O2-C3-O4 2°; O2-C3-N5-O6 -160°; C3-N5-O6-C7 -99°; N5-O6-C7-N8 -176°; C7-N8-O9-H24 -179° | 1.02
3: C1-O2-C3-O4 1°; O2-C3-N5-O6 27°; C3-N5-O6-C7 -109°; N5-O6-C7-N8 -177°; C7-N8-O9-H24 -180° | 1.21
4: C1-O2-C3-O4 1°; O2-C3-N5-O6 -20°; C3-N5-O6-C7 90°; N5-O6-C7-N8 178°; C7-N8-O9-H24 179° | 1.40
5: C1-O2-C3-O4 3°; O2-C3-N5-O6 -160°; C3-N5-O6-C7 -98°; N5-O6-C7-N8 -176°; C7-N8-O9-H24 -179° | 2.32

### CP(C)CSCCF

1: C1-P2-C4-S5 75°; P2-C4-S5-C6 73°; C4-S5-C6-C7 83°; S5-C6-C7-F8 -177° | 0.00
2: C1-P2-C4-S5 69°; P2-C4-S5-C6 87°; C4-S5-C6-C7 -79°; S5-C6-C7-F8 -176° | 0.43
3: C1-P2-C4-S5 -50°; P2-C4-S5-C6 -175°; C4-S5-C6-C7 -77°; S5-C6-C7-F8 179° | 0.58
4: C1-P2-C4-S5 -179°; P2-C4-S5-C6 166°; C4-S5-C6-C7 74°; S5-C6-C7-F8 -179° | 1.05
5: C1-P2-C4-S5 75°; P2-C4-S5-C6 178°; C4-S5-C6-C7 78°; S5-C6-C7-F8 -178° | 1.21